# Conformers (calculated, gas phase, atoms numbered as in the SMILES, hydrogens last, machine-learned potential, ±0.4 kJ/mol)

## C/C(=C/c1ncc2c(n1)C[C@@H](C(C)(C)C)O2)[C@]1(S)CCS[C@H]1NO

conformer: shape | relative energy (kJ/mol)
1: C2-C3-C4-N5 119°; C10-C11-C12-C13 -66°; C1-C2-C17-S18 155°; C2-C17-S18-H42 103°; S21-C22-N23-O24 -149°; hydrogen bond O24-H···N9 1.82 Å | 0.00
2: C2-C3-C4-N5 40°; C10-C11-C12-C13 -61°; C1-C2-C17-S18 90°; C2-C17-S18-H42 57°; S21-C22-N23-O24 -150° | 1.17
3: C2-C3-C4-N5 40°; C10-C11-C12-C13 -61°; C1-C2-C17-S18 90°; C2-C17-S18-H42 57°; S21-C22-N23-O24 -151° | 1.26
4: C2-C3-C4-N5 112°; C10-C11-C12-C13 -66°; C1-C2-C17-S18 161°; C2-C17-S18-H42 -69°; S21-C22-N23-O24 -147°; hydrogen bond O24-H···N9 1.81 Å | 1.58
5: C2-C3-C4-N5 -4°; C10-C11-C12-C13 -61°; C1-C2-C17-S18 -1°; C2-C17-S18-H42 176°; S21-C22-N23-O24 -179° | 18.38

## C/C(=C\c1ncc2c(n1)C[C@@H](C(C)(C)C)O2)[C@@]1(S)CCS[C@@H]1NO

1: C2-C3-C4-N5 2°; C10-C11-C12-C13 -179°; C1-C2-C17-S18 73°; C2-C17-S18-H42 -39°; S21-C22-N23-O24 149° | 0.00
2: C2-C3-C4-N5 -21°; C10-C11-C12-C13 -180°; C1-C2-C17-S18 -71°; C2-C17-S18-H42 -50°; S21-C22-N23-O24 61° | 2.13
3: C2-C3-C4-N5 -14°; C10-C11-C12-C13 60°; C1-C2-C17-S18 -69°; C2-C17-S18-H42 -179°; S21-C22-N23-O24 55° | 5.13
4: C2-C3-C4-N5 -169°; C10-C11-C12-C13 -61°; C1-C2-C17-S18 69°; C2-C17-S18-H42 52°; S21-C22-N23-O24 56° | 5.56
5: C2-C3-C4-N5 -1°; C10-C11-C12-C13 61°; C1-C2-C17-S18 177°; C2-C17-S18-H42 -58°; S21-C22-N23-O24 -176° | 9.27

## CC(C)(C)[C@@H]1CCN[C@@H](F)[C@@H]1F

1: C1-C2-C5-C6 169°; C2 on C5 equatorial; F10 on C9 axial; F12 on C11 axial | 0.00
2: C1-C2-C5-C6 -169° | 28.97

## CC(C)(C)[C@@H]1CCN[C@H](F)[C@@H]1F

1: C1-C2-C5-C6 50°; C2 on C5 equatorial; F10 on C9 equatorial; F12 on C11 axial | 0.00
2: C1-C2-C5-C6 -73°; C2 on C5 equatorial; F10 on C9 equatorial; F12 on C11 axial | 5.33
3: C1-C2-C5-C6 71° | 17.17

## CC(C)(C)[C@@H]1CCN[C@H](F)[C@H]1F

1: C1-C2-C5-C6 78°; C2 on C5 equatorial; F10 on C9 equatorial; F12 on C11 equatorial | 0.00
2: C1-C2-C5-C6 -162° | 3.58
3: C1-C2-C5-C6 78°; C2 on C5 equatorial; F10 on C9 equatorial; F12 on C11 equatorial | 4.07
4: C1-C2-C5-C6 -75°; C2 on C5 axial; F10 on C9 axial; F12 on C11 axial | 12.10
5: C1-C2-C5-C6 -162° | 12.72

## CSC1(SC)C[C@@H](C)[C@H](S(C)(=O)=O)C1

1: C1-S2-C3-S4 -62°; S2-C3-S4-C5 -60°; C7-C9-S10-C11 177° | 0.00
2: C1-S2-C3-S4 61°; S2-C3-S4-C5 62°; C7-C9-S10-C11 177° | 0.01
3: C1-S2-C3-S4 61°; S2-C3-S4-C5 61°; C7-C9-S10-C11 -64° | 1.03
4: C1-S2-C3-S4 -60°; S2-C3-S4-C5 -61°; C7-C9-S10-C11 -61° | 1.28
5: C1-S2-C3-S4 62°; S2-C3-S4-C5 62°; C7-C9-S10-C11 63° | 1.51